## Reaction enthalpies from bond strengths, computed (isolated molecules, 298.15 K, bond dissociation enthalpies in kcal/mol, from a machine-learned potential, ±0.5 kcal/mol)

CC(C)c1nc(F)cs1 + hydrogen bromide, Br -> CC(Br)c1nc(F)cs1 + methane, C: ΔH 3.1 kcal/mol
  broken: C-C in CC(C)c1nc(F)cs1 74.2, Br-H in hydrogen bromide, Br 87.2
  formed: C-Br in CC(Br)c1nc(F)cs1 53.6, C-H in methane, C 104.7